## Conformers, computed (isolated molecules, atoms numbered as in the SMILES, hydrogens last, from a machine-learned potential, ±0.4 kJ/mol)

### CCCNC(=O)CC(C)=O

conformer  shape                                                                                                                      energy above the lowest (kJ/mol)
1          C1-C2-C3-N4 63°; C2-C3-N4-C5 83°; C3-N4-C5-O6 7°; N4-C5-C7-C8 44°; C5-C7-C8-C9 138°; hydrogen bond N4-H···O10 2.01 Å       0.0
2          C1-C2-C3-N4 63°; C2-C3-N4-C5 83°; C3-N4-C5-O6 5°; N4-C5-C7-C8 35°; C5-C7-C8-C9 150°; hydrogen bond N4-H···O10 1.97 Å       0.1
3          C1-C2-C3-N4 62°; C2-C3-N4-C5 83°; C3-N4-C5-O6 8°; N4-C5-C7-C8 52°; C5-C7-C8-C9 126°; hydrogen bond N4-H···O10 2.07 Å       0.2
4          C1-C2-C3-N4 179°; C2-C3-N4-C5 -81°; C3-N4-C5-O6 -5°; N4-C5-C7-C8 -33°; C5-C7-C8-C9 -150°; hydrogen bond N4-H···O10 1.97 Å  0.4
5          C1-C2-C3-N4 63°; C2-C3-N4-C5 82°; C3-N4-C5-O6 0°; N4-C5-C7-C8 -26°; C5-C7-C8-C9 -151°; hydrogen bond N4-H···O10 1.95 Å     1.1

### CCCNC(=O)CC1CCC1

conformer  shape                                                                                    energy above the lowest (kJ/mol)
1          C1-C2-C3-N4 62°; C2-C3-N4-C5 78°; C3-N4-C5-O6 4°; N4-C5-C7-C8 111°; C5-C7-C8-C9 -173°    0.0
2          C1-C2-C3-N4 -63°; C2-C3-N4-C5 103°; C3-N4-C5-O6 3°; N4-C5-C7-C8 129°; C5-C7-C8-C9 -173°  0.2
3          C1-C2-C3-N4 178°; C2-C3-N4-C5 -82°; C3-N4-C5-O6 -3°; N4-C5-C7-C8 -127°; C5-C7-C8-C9 70°  0.6
4          C1-C2-C3-N4 -177°; C2-C3-N4-C5 84°; C3-N4-C5-O6 3°; N4-C5-C7-C8 141°; C5-C7-C8-C9 -174°  1.0
5          C1-C2-C3-N4 62°; C2-C3-N4-C5 84°; C3-N4-C5-O6 3°; N4-C5-C7-C8 174°; C5-C7-C8-C9 -174°    3.0

### CCCNC(=O)CCC

conformer  shape                                                                                    energy above the lowest (kJ/mol)
1          C1-C2-C3-N4 62°; C2-C3-N4-C5 78°; C3-N4-C5-O6 3°; N4-C5-C7-C8 126°; C5-C7-C8-C9 -64°     0.0
2          C1-C2-C3-N4 -178°; C2-C3-N4-C5 80°; C3-N4-C5-O6 3°; N4-C5-C7-C8 -136°; C5-C7-C8-C9 65°   0.6
3          C1-C2-C3-N4 -63°; C2-C3-N4-C5 -79°; C3-N4-C5-O6 -3°; N4-C5-C7-C8 136°; C5-C7-C8-C9 -65°  0.9

### CCCNC(=O)CCC(C)=O

conformer  shape                                                                                                                    energy above the lowest (kJ/mol)
1          C1-C2-C3-N4 -179°; C2-C3-N4-C5 85°; C3-N4-C5-O6 -2°; N4-C5-C7-C8 -84°; C5-C7-C8-C9 79°; hydrogen bond N4-H···O11 2.15 Å  0.0
2          C1-C2-C3-N4 -178°; C2-C3-N4-C5 82°; C3-N4-C5-O6 6°; N4-C5-C7-C8 169°; C5-C7-C8-C9 -63°                                   0.0
3          C1-C2-C3-N4 -63°; C2-C3-N4-C5 -84°; C3-N4-C5-O6 2°; N4-C5-C7-C8 85°; C5-C7-C8-C9 -78°; hydrogen bond N4-H···O11 2.16 Å   0.1
4          C1-C2-C3-N4 -63°; C2-C3-N4-C5 104°; C3-N4-C5-O6 -5°; N4-C5-C7-C8 -92°; C5-C7-C8-C9 77°; hydrogen bond N4-H···O11 2.22 Å  0.1
5          C1-C2-C3-N4 63°; C2-C3-N4-C5 -107°; C3-N4-C5-O6 5°; N4-C5-C7-C8 127°; C5-C7-C8-C9 -70°                                   1.3